Calculated geometry of C=C[C@H](S/C=C\C=O)N(C)C, C8H13NOS (isolated molecules, Å, at the energy minimum)

24
C=C[C@H](S/C=C\C=O)N(C)C
H 0.454 -1.545 -0.572
H -1.860 0.903 1.136
C -1.725 -2.114 0.923
C 0.161 2.411 1.295
H -2.046 -2.083 -0.109
N 0.128 0.987 1.572
H 1.417 -1.831 -2.767
C -0.965 0.310 0.933
C 1.430 0.382 1.353
H 1.388 -0.684 1.575
H -1.879 -3.031 1.471
S -0.988 0.352 -0.929
H -0.812 2.849 1.517
H 0.904 2.879 1.938
H 2.149 0.844 2.027
H -0.216 0.722 -3.513
H 1.788 0.514 0.324
O 0.915 -0.300 -4.828
H 0.413 2.630 0.250
C -1.167 -1.062 1.518
H -0.860 -1.128 2.556
C 0.729 -1.015 -2.587
C 0.450 -0.134 -3.719
C 0.190 -0.856 -1.364

Rotational constants (GHz): 1.428, 0.550, 0.472